# Computed bond dissociation enthalpies of COCCC=C=O (isolated molecules, 298.15 K, from a machine-learned potential, ±0.4 kcal/mol)

bond	radicals formed	bond dissociation enthalpy (kcal/mol)
C-C	[CH2]OC + [CH2]C=C=O	75.8
C-O	methyl radical, [CH3] + [O]CCC=C=O	84.2
C-O	methoxy radical, C[O] + [CH2]CC=C=O	86.7
C-H	COC[CH]C=C=O + hydrogen atom, [H]	88.5
C-C	[CH2]COC + [CH]=C=O	93.2
C-H	CO[CH]CC=C=O + hydrogen atom, [H]	95.4
C-H	[CH2]OCCC=C=O + hydrogen atom, [H]	96.5
C-H	COCC[C]=C=O + hydrogen atom, [H]	101.5